Computed positions (Å), a relaxed molecule. Atoms in no particular order

atom	x (Å)	y (Å)	z (Å)
H1	-0.17	-1.84	2.63
O2	-1.11	1.24	-1.44
C3	-0.30	-0.89	0.75
C4	-0.12	0.27	-1.26
O5	0.33	0.10	0.05
H6	-0.11	-0.07	2.68
C7	0.23	1.52	-1.90
H8	0.34	1.57	-2.97
H9	-0.26	-0.66	-1.80
H10	0.76	2.26	-1.31
H11	1.31	-0.96	2.15
O12	-1.14	-1.59	0.27
C13	0.22	-0.95	2.15

Bonds of each atom but hydrogen, with their lengths:
O2: C4 1.40, C7 1.44
C3: O5 1.37, O12 1.19, C13 1.49
C4: O2 1.40, O5 1.40, C7 1.45, H9 1.08
O5: C3 1.37, C4 1.40
C7: O2 1.44, C4 1.45, H8 1.08, H10 1.08
O12: C3 1.19
C13: H1 1.08, C3 1.49, H6 1.08, H11 1.09

Double bond: C3=O12

SMILES: CC(=O)O[C@@H]1CO1

Atoms in the order of the SMILES: C13, C3, O12, O5, C4, C7, O2